# Isomers of C12H18F3NO, computed (isolated molecules, 298.15 K, ±0.3 kcal/mol)

isomer	relative enthalpy (kcal/mol)
C=CCN[C@]12CCC[C@@H](OC(F)(F)F)[C@H]1CC2	0.0
C=CCN[C@]12CCC[C@H](OC(F)(F)F)[C@H]1CC2	0.8
C=CCN[C@]12CCC[C@@H](OC(F)(F)F)[C@@H]1CC2	8.7
C=CCN[C@]12CCC[C@H](OC(F)(F)F)[C@@H]1CC2	10.3